Computed bonds broken and formed (isolated molecules, 298.15 K, bond dissociation enthalpies in kcal/mol, machine-learned potential, ±0.5 kcal/mol)

CCC(O)(CS(C)=O)OC + ammonia (N) -> CCC(N)(O)OC + dimethyl sulfoxide (CS(C)=O): ΔH 5.8 kcal/mol
  broken: C-C in CCC(O)(CS(C)=O)OC 91.1, N-H in ammonia (N) 107.2
  formed: C-N in CCC(N)(O)OC 91.0, C-H in dimethyl sulfoxide (CS(C)=O) 101.5